Calculated proton affinities (isolated molecules, 298.15 K, from a machine-learned potential, ±0.6 kcal/mol):

CCOC1(OC)CSCOC1CC

ion formed: atom; proton affinity (kcal/mol)
CC[OH+]C1(OC)CSCOC1CC: O; 211.2
CCOC1([OH+]C)CSCOC1CC: O; 210.3
CCOC1(OC)C[SH+]COC1CC: S; 207.6
CCOC1(OC)CSC[OH+]C1CC: O; 201.8

NC(N1CNC(S)C1(C(=O)O)C(=O)O)S(N)(=O)=O

NS(=O)(=O)C([NH3+])N1CNC(S)C1(C(=O)O)C(=O)O: N; 213.0
NC(N1C[NH2+]C(S)C1(C(=O)O)C(=O)O)S(N)(=O)=O: N; 212.9
NC([NH+]1CNC(S)C1(C(=O)O)C(=O)O)S(N)(=O)=O: N; 212.4
NC(N1CNC(S)C1(C(=O)O)C(O)=[OH+])S(N)(=O)=O: O; 209.1
NC(N1CNC(S)C1(C(=O)O)C(=O)O)S(N)(=O)=[OH+]: O; 202.4

O=C(O)c1c[nH]c2cc(C(F)(F)F)ccc12

OC(=[OH+])c1c[nH]c2cc(C(F)(F)F)ccc12: O; 202.2

O=C(CBr)CC(F)(F)F

[OH+]=C(CBr)CC(F)(F)F: O; 184.5

CSCNCc1ccccc1

CSC[NH2+]Cc1ccccc1: N; 226.0

O=C(NC1CCCCO1)c1cccc2ccccc12

[OH+]=C(NC1CCCCO1)c1cccc2ccccc12: O; 223.8